## Geometry of OCC/C=C(/O)CS, C5H10O2S, calculated (isolated molecules, Å, at the energy minimum)

Rotational constants (GHz): 2.092, 1.258, 0.885

18
C5H10O2S
O -1.665 -0.320 -1.381
C -1.930 0.831 -0.604
C -0.655 1.471 -0.065
C 0.020 0.622 0.970
C 0.978 -0.284 0.748
O 1.536 -1.046 1.741
C 1.585 -0.636 -0.565
S 1.079 -2.297 -1.119
H -1.233 -0.979 -0.828
H -2.439 1.527 -1.269
H -2.608 0.599 0.223
H -0.908 2.436 0.377
H 0.008 1.672 -0.907
H -0.334 0.729 1.992
H 1.113 -0.828 2.575
H 1.246 0.038 -1.346
H 2.670 -0.596 -0.502
H 1.535 -2.939 -0.039